# Deprotonation enthalpies, calculated (gas phase, 298.15 K, machine-learned potential, ±0.5 kcal/mol)

## O=C1CCC1F

ion formed,atom,deprotonation enthalpy (kcal/mol)
O=C1[CH-]CC1F,C,357.2
O=C1CC[C-]1F,C,360.6

## O=C1CCC1O

ion formed,atom,deprotonation enthalpy (kcal/mol)
O=C1[CH-]CC1O,C,359.5
O=C1CCC1[O-],O,362.5
O=C1CC[C-]1O,C,363.2

## O=C1CCC1OC(F)(F)F

ion formed,atom,deprotonation enthalpy (kcal/mol)
O=C1[CH-]CC1OC(F)(F)F,C,351.3
O=C1CC[C-]1OC(F)(F)F,C,351.5

## O=C1CCC1Oc1ccccc1

ion formed,atom,deprotonation enthalpy (kcal/mol)
O=C1[CH-]CC1Oc1ccccc1,C,353.8
O=C1CC[C-]1Oc1ccccc1,C,354.7

## O=C1CCC1[SiH3]

ion formed,atom,deprotonation enthalpy (kcal/mol)
O=C1CC[C-]1[SiH3],C,353.7
O=C1[CH-]CC1[SiH3],C,361.2

## O=C1CCC1c1ccc(C(F)(F)F)cc1

ion formed,atom,deprotonation enthalpy (kcal/mol)
O=C1CC[C-]1c1ccc(C(F)(F)F)cc1,C,337.4
O=C1[CH-]CC1c1ccc(C(F)(F)F)cc1,C,353.8

## O=C1CCC1c1ccc(Cl)cc1

ion formed,atom,deprotonation enthalpy (kcal/mol)
O=C1CC[C-]1c1ccc(Cl)cc1,C,342.1
O=C1[CH-]CC1c1ccc(Cl)cc1,C,356.4

## O=C1CCC1c1ccc(F)cc1

ion formed,atom,deprotonation enthalpy (kcal/mol)
O=C1CC[C-]1c1ccc(F)cc1,C,344.9
O=C1[CH-]CC1c1ccc(F)cc1,C,357.6